Calculated conformers of N#CCNC(=O)c1cccc(Cl)c1 (gas phase, atoms numbered as in the SMILES, hydrogens last, from a machine-learned potential, ±0.1 kcal/mol):

| conformer | shape | ΔE (kcal/mol) |
| --- | --- | --- |
| 1 | C2-C3-N4-C5 -86°; C3-N4-C5-O6 -8°; N4-C5-C7-C8 -157° | 0.00 |
| 2 | C2-C3-N4-C5 -174°; C3-N4-C5-O6 5°; N4-C5-C7-C8 -23° | 0.16 |
| 3 | C2-C3-N4-C5 -175°; C3-N4-C5-O6 5°; N4-C5-C7-C8 158° | 0.18 |
| 4 | C2-C3-N4-C5 113°; C3-N4-C5-O6 158°; N4-C5-C7-C8 -44° | 4.25 |
| 5 | C2-C3-N4-C5 114°; C3-N4-C5-O6 159°; N4-C5-C7-C8 140° | 4.54 |